Computed enthalpies of isomers (isolated molecules, 298.15 K)

C13H25BF2N2O5 (±1.4 kJ/mol):

isomer: ΔH relative to the lowest isomer listed (kJ/mol)
CO[C@@H](N)CC(C)(C)[C@H]1[C@@H](C(=O)O)C[C@@]1(CNC(F)F)B(O)O: 0
CO[C@@H](N)CC(C)(C)[C@H]1[C@@H](C(=O)O)C[C@]1(CNC(F)F)B(O)O: 12
CO[C@@H](N)CC(C)(C)[C@@H]1[C@H](C(=O)O)C[C@]1(CNC(F)F)B(O)O: 3
CO[C@@H](N)CC(C)(C)[C@@H]1[C@H](C(=O)O)C[C@@]1(CNC(F)F)B(O)O: 12

C11H8F3N (±1 kJ/mol):

N#Cc1ccc([C@@H]2C[C@@H]2C(F)(F)F)cc1: 7
N#Cc1ccc([C@@H]2C[C@H]2C(F)(F)F)cc1: 0

C8H15NO2 (±2 kJ/mol):

CC#CCC(CN)(OC)OC: 252
CN[C@@H]1COC[C@@H](C(C)=O)C1: 85
CCC(=O)O/N=C/C(C)(C)C: 130
CC(=O)NC/C(O)=C/C(C)C: 0
CC[C@@H]1CCN(OC(C)=O)C1: 141
CCCNC(=O)OCC1CC1: 49

C6H12O3 (±0.8 kJ/mol):

OC/C=C(/O)CCCO: 2
OC/C=C(\O)CCCO: 0